Computed isomers (isolated molecules, 298.15 K, ±1.1 kJ/mol)

C4H11NOSi

isomer	enthalpy above the lowest of these (kJ/mol)
C=CC[SiH2]OCN	0
CN(C)C(=O)C[SiH3]	42
CC(=O)N(C)C[SiH3]	52
N[C@H](C[SiH3])CC=O	86
C/N=C(\C[SiH3])OC	112
OCCC/N=C/[SiH3]	148
CN(C)CC(=O)[SiH3]	153
COCCC(=N)[SiH3]	163
CN(C)C[SiH2]C=O	170
OCC[C@H]1N[C@@H]1[SiH3]	179

C12H11NO3S

isomer	enthalpy above the lowest of these (kJ/mol)
C=C[C@H](C=O)S/C=C/c1ccc([N+](=O)[O-])cc1	0
C=C[C@H](C=O)S/C=C\c1ccc([N+](=O)[O-])cc1	3

C4H8BrOP

isomer	enthalpy above the lowest of these (kJ/mol)
CP(C)(=O)/C=C/Br	0
CP(C)(=O)/C=C\Br	12